Reaction thermochemistry, calculated (isolated molecules, 298.15 K, ±2 kJ/mol):

reaction,type,reaction enthalpy (kJ/mol)
C#C + Cc1cnns1 ⇌ C#Cc1cnns1 + C,reverse of the exchange of groups with methane,-23.0
BrCC1CO1 + CC ⇌ CC(Br)C1CO1 + C,reverse of the exchange of groups with methane,-25.8